Conformers (computed, gas phase, atoms numbered as in the SMILES, hydrogens last, from a machine-learned potential, ±0.1 kcal/mol)

**C#Cc1cc(O)nc(C(N)=O)n1**

conformer: shape | ΔE (kcal/mol)
1: C4-C5-O6-H15 180°; N7-C8-C9-N10 179°; C8-C9-N10-H16 179° | 0.00
2: C4-C5-O6-H15 180°; N7-C8-C9-N10 0°; C8-C9-N10-H16 0° | 2.40
3: C4-C5-O6-H15 0°; N7-C8-C9-N10 -180°; C8-C9-N10-H16 180° | 5.79
4: C4-C5-O6-H15 0°; N7-C8-C9-N10 0°; C8-C9-N10-H16 -179° | 5.95

**C=CO[C@@H](F)/C=C/Cl**

1: C1-C2-O3-C4 -12°; C2-O3-C4-F5 74°; O3-C4-C6-C7 127° | 0.00
2: C1-C2-O3-C4 -13°; C2-O3-C4-F5 74°; O3-C4-C6-C7 8° | 0.14
3: C1-C2-O3-C4 -176°; C2-O3-C4-F5 72°; O3-C4-C6-C7 9° | 0.69
4: C1-C2-O3-C4 -177°; C2-O3-C4-F5 70°; O3-C4-C6-C7 127° | 0.73
5: C1-C2-O3-C4 -169°; C2-O3-C4-F5 -58°; O3-C4-C6-C7 17° | 1.63

**C=CO[C@@H](F)/C=C\Cl**

1: C1-C2-O3-C4 -12°; C2-O3-C4-F5 75°; O3-C4-C6-C7 126° | 0.00
2: C1-C2-O3-C4 -178°; C2-O3-C4-F5 73°; O3-C4-C6-C7 129° | 0.63
3: C1-C2-O3-C4 6°; C2-O3-C4-F5 158°; O3-C4-C6-C7 131° | 1.62

**CC(C)[C@@H]1CNC[C@@H]2N[C@@H](N)CC[C@@H]21**

1: C1-C2-C4-C5 180°; N9-C10-N11-H31 -67°; C2 on C4 equatorial; N9 on C8 equatorial; C13 on C14 axial; C7 on C8 axial; N11 on C10 equatorial; C4 on C14 equatorial | 0.00
2: C1-C2-C4-C5 179°; N9-C10-N11-H31 179°; C2 on C4 equatorial; N9 on C8 equatorial; C13 on C14 axial; C7 on C8 axial; N11 on C10 equatorial; C4 on C14 equatorial | 0.65
3: C1-C2-C4-C5 180°; N9-C10-N11-H31 -48°; C2 on C4 equatorial; N9 on C8 equatorial; C13 on C14 axial; C7 on C8 axial; N11 on C10 equatorial; C4 on C14 equatorial | 0.90
4: C1-C2-C4-C5 -87°; N9-C10-N11-H31 63°; C2 on C4 equatorial; N9 on C8 equatorial; C13 on C14 axial; C7 on C8 axial; N11 on C10 equatorial; C4 on C14 equatorial | 1.87
5: C1-C2-C4-C5 -87°; N9-C10-N11-H31 -66°; C2 on C4 equatorial; N9 on C8 equatorial; C13 on C14 axial; C7 on C8 axial; N11 on C10 equatorial; C4 on C14 equatorial | 1.92

**CC(C)[C@@H]1CNC[C@@H]2N[C@H](N)CC[C@@H]21**

1: C1-C2-C4-C5 -56°; N9-C10-N11-H31 -50° | 0.00
2: C1-C2-C4-C5 179°; N9-C10-N11-H31 48° | 1.49
3: C1-C2-C4-C5 179°; N9-C10-N11-H31 66° | 2.15
4: C1-C2-C4-C5 39°; N9-C10-N11-H31 -49° | 2.22

**C#CCN(C(=C)C)C(=O)O**

1: C2-C3-N4-C5 87°; C3-N4-C5-C6 -23°; C3-N4-C8-O9 169°; N4-C8-O10-H19 179° | 0.00
2: C2-C3-N4-C5 59°; C3-N4-C5-C6 -131°; C3-N4-C8-O9 1°; N4-C8-O10-H19 177° | 1.39
3: C2-C3-N4-C5 -90°; C3-N4-C5-C6 -127°; C3-N4-C8-O9 5°; N4-C8-O10-H19 178° | 1.49
4: C2-C3-N4-C5 -56°; C3-N4-C5-C6 133°; C3-N4-C8-O9 -5°; N4-C8-O10-H19 1° | 3.69
5: C2-C3-N4-C5 88°; C3-N4-C5-C6 133°; C3-N4-C8-O9 -7°; N4-C8-O10-H19 0° | 4.06